## Calculated vibrations of N[C@@]12CCC[C@@H](C#Cc3cccc4ncccc34)[C@H]1CC[C@@H]2C=O, C21H22N2O (isolated molecules, harmonic)

Harmonic vibrations (cm^-1): 22, 29, 36, 54, 63, 90, 102, 146, 163, 178, 193, 227, 249, 273, 288, 301, 326, 336, 367, 382, 388, 412, 430, 447, 453, 473, 479, 482, 502, 544, 564, 578, 584, 605, 662, 663, 664, 732, 760, 765, 803, 812, 822, 827, 842, 858, 871, 881, 888, 916, 926, 930, 972, 980, 989, 993, 996, 1013, 1016, 1028, 1035, 1056, 1072, 1075, 1080, 1101, 1109, 1137, 1151, 1166, 1171, 1184, 1190, 1219, 1226, 1227, 1238, 1260, 1265, 1280, 1295, 1298, 1309, 1313, 1331, 1341, 1354, 1359, 1369, 1376, 1381, 1392, 1400, 1416, 1427, 1429, 1438, 1483, 1488, 1492, 1503, 1504, 1508, 1538, 1616, 1635, 1651, 1652, 1773, 2284, 2892, 2999, 3018, 3022, 3033, 3038, 3047, 3068, 3070, 3083, 3086, 3092, 3112, 3127, 3162, 3185, 3189, 3203, 3205, 3214, 3485, 3576
Zero-point energy: 1016 kJ/mol
Entropy at 298.15 K (vibrations below 60 cm^-1 counted as 60): 609.5 J/(mol K)
Rotational constants (GHz): 0.482, 0.135, 0.116